**Vibrations of C#C[C@](C(N)=O)(c1ccc(C(=O)O)cn1)[N+](=O)[O-], C10H7N3O5, computed (gas phase, harmonic)**

Frequencies (harmonic, cm-1): 19, 39, 52, 66, 71, 108, 140, 150, 160, 163, 213, 284, 301, 323, 367, 394, 413, 417, 454, 474, 485, 497, 512, 566, 601, 628, 642, 655, 667, 694, 703, 741, 751, 785, 809, 838, 882, 950, 971, 1009, 1021, 1045, 1099, 1125, 1139, 1152, 1222, 1258, 1295, 1328, 1348, 1383, 1397, 1414, 1521, 1613, 1624, 1635, 1647, 1788, 1805, 2184, 3208, 3212, 3233, 3458, 3592, 3728, 3778
Zero-point energy: 444 kJ/mol
Entropy at 298.15 K (vibrations below 60 cm^-1 counted as 60): 544.4 J/(mol K)
Rotational constants (GHz): 0.872, 0.244, 0.233